**Computed conformers (gas phase, atoms numbered as in the SMILES, hydrogens last, ±0.004 eV)**

COOc1cccc(CBr)c1

conformer: shape, relative energy (eV)
- 1: C1-O2-O3-C4 103°; O2-O3-C4-C5 -179°; C7-C8-C9-Br10 95°, 0.000
- 2: C1-O2-O3-C4 102°; O2-O3-C4-C5 8°; C7-C8-C9-Br10 -87°, 0.014
- 3: C1-O2-O3-C4 -103°; O2-O3-C4-C5 -3°; C7-C8-C9-Br10 85°, 0.014
- 4: C1-O2-O3-C4 100°; O2-O3-C4-C5 6°; C7-C8-C9-Br10 89°, 0.020

C=C[C@@H](Br)S/C=C\[S@@](C)=O

- 1: C1-C2-C3-Br4 -4°; C2-C3-S5-C6 -58°; C3-S5-C6-C7 169°; C6-C7-S8-C9 112°, 0.000
- 2: C1-C2-C3-Br4 114°; C2-C3-S5-C6 -61°; C3-S5-C6-C7 154°; C6-C7-S8-C9 106°, 0.006
- 3: C1-C2-C3-Br4 114°; C2-C3-S5-C6 -62°; C3-S5-C6-C7 152°; C6-C7-S8-C9 99°, 0.007
- 4: C1-C2-C3-Br4 117°; C2-C3-S5-C6 179°; C3-S5-C6-C7 177°; C6-C7-S8-C9 104°, 0.012